Bonds broken and formed, computed (gas phase, 298.15 K, bond dissociation enthalpies in kcal/mol, machine-learned potential, ±0.5 kcal/mol)

Clc1ccncc1-c1ccccc1 + F -> Fc1ccc(-c2cnccc2Cl)cc1 + [H][H]
Broken: C-H in Clc1ccncc1-c1ccccc1 113.0, F-H in F 136.3
Formed: C-F in Fc1ccc(-c2cnccc2Cl)cc1 126.6, H-H in [H][H] 104.1
ΔH = 249.3 - 230.7 = 18.6 kcal/mol

Clc1ccncc1Br + Br -> Clc1cc(Br)ncc1Br + [H][H]
Broken: C-H in Clc1ccncc1Br 108.5, Br-H in Br 87.2
Formed: C-Br in Clc1cc(Br)ncc1Br 77.5, H-H in [H][H] 104.1
ΔH = 195.7 - 181.6 = 14.1 kcal/mol

Clc1ccncc1C1CC1 + N -> NCl + c1cncc(C2CC2)c1
Broken: Cl-C in Clc1ccncc1C1CC1 95.2, N-H in N 107.2
Formed: Cl-N in NCl 61.3, C-H in c1cncc(C2CC2)c1 111.4
ΔH = 202.4 - 172.7 = 29.7 kcal/mol

Clc1cnccc1Br + BrBr -> Br + Clc1cnc(Br)cc1Br
Broken: H-C in Clc1cnccc1Br 108.4, Br-Br in BrBr 46.0
Formed: H-Br in Br 87.2, C-Br in Clc1cnc(Br)cc1Br 77.4
ΔH = 154.4 - 164.6 = -10.2 kcal/mol